Calculated bond dissociation enthalpies (gas phase, 298.15 K, machine-learned potential, ±1.8 kJ/mol)

CCC#CCN(C)C

{"bond": "C-N", "radicals_formed": "[CH2]C#CCC + C[N]C", "bond_dissociation_enthalpy_kj_per_mol": 282.8}
{"bond": "C-C", "radicals_formed": "methyl radical ([CH3]) + [CH2]C#CCN(C)C", "bond_dissociation_enthalpy_kj_per_mol": 328.4}
{"bond": "C-N", "radicals_formed": "CCC#CC[N]C + methyl radical ([CH3])", "bond_dissociation_enthalpy_kj_per_mol": 336.6}
{"bond": "C-H", "radicals_formed": "CCC#C[CH]N(C)C + hydrogen atom ([H])", "bond_dissociation_enthalpy_kj_per_mol": 342.2}
{"bond": "C-H", "radicals_formed": "C[CH]C#CCN(C)C + hydrogen atom ([H])", "bond_dissociation_enthalpy_kj_per_mol": 369.5}
{"bond": "C-H", "radicals_formed": "[CH2]N(C)CC#CCC + hydrogen atom ([H])", "bond_dissociation_enthalpy_kj_per_mol": 391.1}
{"bond": "C-H", "radicals_formed": "[CH2]CC#CCN(C)C + hydrogen atom ([H])", "bond_dissociation_enthalpy_kj_per_mol": 427.9}
{"bond": "C-C", "radicals_formed": "[C]#CCC + [CH2]N(C)C", "bond_dissociation_enthalpy_kj_per_mol": 483.3}
{"bond": "C-C", "radicals_formed": "ethyl radical ([CH2]C) + [C]#CCN(C)C", "bond_dissociation_enthalpy_kj_per_mol": 515.5}

CC(CCl)CBr

{"bond": "C-Br", "radicals_formed": "[CH2]C(C)CCl + bromine atom ([Br])", "bond_dissociation_enthalpy_kj_per_mol": 300.5}
{"bond": "C-C", "radicals_formed": "C[CH]CBr + [CH2]Cl", "bond_dissociation_enthalpy_kj_per_mol": 353.8}
{"bond": "C-Cl", "radicals_formed": "[CH2]C(C)CBr + chlorine atom ([Cl])", "bond_dissociation_enthalpy_kj_per_mol": 357.6}
{"bond": "C-C", "radicals_formed": "methyl radical ([CH3]) + ClC[CH]CBr", "bond_dissociation_enthalpy_kj_per_mol": 365.0}
{"bond": "C-C", "radicals_formed": "C[CH]CCl + [CH2]Br", "bond_dissociation_enthalpy_kj_per_mol": 367.4}
{"bond": "C-H", "radicals_formed": "C[C](CCl)CBr + hydrogen atom ([H])", "bond_dissociation_enthalpy_kj_per_mol": 394.5}
{"bond": "C-H", "radicals_formed": "CC([CH]Cl)CBr + hydrogen atom ([H])", "bond_dissociation_enthalpy_kj_per_mol": 410.7}
{"bond": "C-H", "radicals_formed": "CC([CH]Br)CCl + hydrogen atom ([H])", "bond_dissociation_enthalpy_kj_per_mol": 417.2}
{"bond": "C-H", "radicals_formed": "[CH2]C(CCl)CBr + hydrogen atom ([H])", "bond_dissociation_enthalpy_kj_per_mol": 427.3}